Distorted molecules, computed positions (bohr) and forces (hartree/bohr, ±0.00018). Atoms in the order of the SMILES, hydrogens last

## Cc1ccc(/C(CC2CC2)=N\O)cc1

Energy above the relaxed shape: 0.0193 hartree

atom x y z Fx Fy Fz
C1 1.464 -8.165 1.533 -0.0102 -0.0272 -0.0575
C2 1.397 -5.338 1.271 -0.0002 -0.0028 -0.0036
C3 2.594 -4.146 -0.755 0.0005 0.0006 -0.0003
C4 2.601 -1.536 -0.985 0.0005 0.0001 -0.0001
C5 1.377 -0.032 0.807 -0.0002 -0.0002 0.0000
C6 1.253 2.752 0.553 0.0007 0.0009 -0.0001
C7 -1.261 4.042 0.849 -0.0002 -0.0001 0.0006
C8 -3.137 3.186 -1.120 -0.0001 0.0001 -0.0002
C9 -5.120 5.008 -2.008 0.0000 0.0007 0.0003
C10 -2.958 4.302 -3.719 0.0002 -0.0003 -0.0008
N11 3.106 4.230 0.044 -0.0005 -0.0008 0.0001
O12 5.415 2.938 -0.213 0.0002 0.0005 0.0001
C13 0.147 -1.218 2.813 0.0000 0.0012 0.0003
C14 0.176 -3.833 3.050 -0.0005 -0.0017 0.0005
H15 0.032 -8.819 2.856 -0.0011 -0.0017 -0.0031
H16 3.300 -8.789 2.230 -0.0005 -0.0018 -0.0039
H17 1.077 -9.269 -0.640 0.0121 0.0336 0.0677
H18 3.535 -5.282 -2.174 -0.0004 0.0000 0.0002
H19 3.551 -0.651 -2.558 -0.0002 -0.0001 0.0001
H20 -0.952 6.073 0.689 0.0000 -0.0001 -0.0001
H21 -2.013 3.677 2.737 0.0000 0.0000 -0.0001
H22 -3.688 1.220 -1.011 0.0001 -0.0001 0.0000
H23 -5.106 6.879 -1.190 0.0000 -0.0004 -0.0002
H24 -6.971 4.280 -2.453 -0.0001 -0.0001 -0.0001
H25 -3.357 3.103 -5.321 0.0001 0.0002 0.0004
H26 -1.496 5.695 -4.026 -0.0002 -0.0001 0.0001
H27 6.572 4.313 -0.459 -0.0002 -0.0004 -0.0001
H28 -0.830 -0.096 4.216 0.0002 -0.0003 -0.0003
H29 -0.775 -4.714 4.632 0.0000 0.0002 -0.0001

## c1ccc(C[C@@H]2CN2c2ccccc2)cc1

Energy above the relaxed shape: 0.0259 hartree

atom x y z Fx Fy Fz
C1 2.873 4.875 -4.762 0.0379 0.0036 -0.0726
C2 1.045 6.339 -3.698 -0.0055 -0.0212 0.0457
C3 0.429 5.757 -1.189 -0.0019 0.0112 -0.0007
C4 1.670 3.871 0.235 -0.0367 0.0457 -0.0142
C5 0.853 3.431 2.852 -0.0091 -0.0162 0.0374
C6 -0.992 1.185 2.993 0.0338 0.0116 -0.0071
C7 -1.076 -0.530 5.118 -0.0239 -0.0359 0.0434
N8 0.134 -1.338 2.837 0.0179 0.0076 -0.0059
C9 -0.894 -3.202 1.285 -0.0073 0.0000 -0.0150
C10 -1.115 -2.809 -1.339 -0.0075 -0.0150 0.0262
C11 -2.154 -4.674 -2.860 0.0034 -0.0080 -0.0051
C12 -2.897 -7.008 -1.899 0.0238 0.0328 0.0529
C13 -2.565 -7.378 0.755 -0.0234 -0.0336 -0.0267
C14 -1.628 -5.520 2.284 0.0031 0.0069 0.0021
C15 3.469 2.535 -0.959 0.0416 -0.0191 -0.0243
C16 4.218 3.062 -3.481 -0.0327 -0.0069 0.0393
H17 3.418 5.210 -6.827 -0.0089 -0.0034 0.0311
H18 0.133 7.816 -4.653 -0.0110 0.0151 -0.0127
H19 -1.008 6.876 -0.267 -0.0022 0.0008 0.0022
H20 -0.085 5.051 3.814 0.0055 -0.0052 -0.0153
H21 2.503 3.016 4.073 -0.0079 -0.0030 -0.0065
H22 -2.644 1.327 1.911 -0.0242 0.0079 -0.0132
H23 0.188 -0.316 6.753 -0.0063 0.0027 -0.0086
H24 -2.901 -1.551 5.619 0.0220 0.0184 -0.0079
H25 -0.531 -1.044 -2.039 0.0061 0.0186 -0.0126
H26 -2.276 -4.370 -4.866 -0.0017 0.0034 -0.0043
H27 -3.577 -8.430 -3.046 -0.0144 -0.0263 -0.0213
H28 -3.201 -9.214 1.597 0.0090 0.0197 -0.0082
H29 -1.459 -5.856 4.263 0.0017 -0.0007 0.0114
H30 4.425 1.067 0.063 0.0044 -0.0061 0.0027
H31 5.573 1.853 -4.300 0.0143 -0.0053 -0.0125

## N#CC[C@@H]1C(=O)NC(=O)[C@@H]1Oc1ccccc1

Energy above the relaxed shape: 0.1659 hartree

atom x y z Fx Fy Fz
N1 1.709 -2.335 6.188 -0.0037 -0.0136 -0.0055
C2 0.549 -3.491 4.721 -0.0023 0.0321 -0.0011
C3 -1.124 -4.353 2.720 -0.0168 -0.0670 -0.0133
C4 -3.256 -2.640 1.793 0.0320 0.0389 -0.0117
C5 -4.998 -3.616 -0.134 -0.0508 -0.0405 -0.0591
O6 -5.754 -5.728 -0.322 -0.0016 -0.0394 0.0167
N7 -5.888 -1.862 -1.959 0.2263 0.0797 0.2204
C8 -4.064 0.312 -1.431 -0.1308 0.1010 -0.1633
O9 -4.284 2.450 -2.720 0.0129 -0.1077 0.0677
C10 -2.252 -0.256 0.377 0.0438 0.0142 0.0933
O11 0.013 -0.820 -0.850 0.0275 -0.0063 0.0002
C12 1.934 1.051 -1.111 -0.0877 0.0230 0.0066
C13 1.096 3.573 -1.250 0.0728 0.0666 0.0054
C14 3.175 5.469 -1.371 -0.0222 0.0404 -0.0197
C15 5.830 4.878 -1.483 -0.1170 -0.0896 0.0093
C16 6.254 2.292 -1.480 -0.0049 -0.0560 -0.0029
C17 4.335 0.276 -1.277 0.0294 0.1146 -0.0066
H18 -0.020 -5.286 1.154 -0.0085 0.0218 0.0120
H19 -2.118 -6.080 3.450 0.0061 0.0130 -0.0005
H20 -4.490 -2.067 3.311 0.0008 0.0053 0.0103
H21 -6.923 -1.854 -3.238 -0.1209 -0.0109 -0.1445
H22 -2.152 1.379 1.826 0.0078 -0.0218 -0.0262
H23 -0.754 4.518 -1.110 0.0076 -0.0249 -0.0046
H24 2.657 7.734 -1.767 0.0084 -0.0673 0.0173
H25 7.268 5.989 -1.860 0.0608 0.0628 -0.0121
H26 8.120 1.505 -1.820 0.0031 0.0076 0.0058
H27 4.575 -1.544 -0.901 0.0279 -0.0760 0.0062